## Enthalpies of isomers, calculated (isolated molecules, 298.15 K)

### C3H2N8S (±0.9 kJ/mol)

isomer: enthalpy above the lowest of these (kJ/mol)
- c1nc(/N=N\c2nn[nH]n2)ns1: 27.0
- c1nc(/N=N/c2nn[nH]n2)ns1: 0.0

### C5H11NO2 (±1.5 kJ/mol)

- COO/C=C\CCN: 347.7
- COCN[C@H]1CCO1: 152.9
- OC1CCN(O)CC1: 135.8
- CO/C=N/CCOC: 115.7
- CC(=O)[C@H](N)CCO: 0.0

### C9H10ClN (±0.9 kJ/mol)

- Cl[N@]1C[C@H]1Cc1ccccc1: 0.1
- Cl[N@]1C[C@@H]1Cc1ccccc1: 0.0

### C8H11NO4S (±3 kJ/mol)

- COc1cccc(S(=O)(=O)NCO)c1: 47.3
- C=C/C=C(\C(=O)NC(C)=O)S(C)(=O)=O: 37.8
- O=S(=O)(NCO)c1cccc(CO)c1: 24.5
- O=S(=O)(NCCO)c1cccc(O)c1: 17.7
- COS(=O)(=O)OCc1ccc(N)cc1: 0.0

### C13H12N2 (±3 kJ/mol)

- CC#Cc1cc(-c2ccc(C)cc2)[nH]n1: 162.9
- c1ccc(-c2nccc(C3CC3)n2)cc1: 48.6
- C=Cc1nccc(Cc2ccccc2)n1: 37.8
- CN(C)c1cccc2ccc(C#N)cc12: 26.3
- N#CCc1ccc(Cc2ccccc2)[nH]1: 22.8
- CCc1ccc(-c2ccc(C#N)cc2)[nH]1: 0.0

### C10H12O2 (±0.9 kJ/mol)

- O[C@H](/C=C\c1ccco1)C1CC1: 8.9
- O[C@H](/C=C/c1ccco1)C1CC1: 0.0

### C10H15F3OS (±3 kJ/mol)

- FC(F)(F)[C@H]1C[C@H]2CCCSCC[C@H]2O1: 67.5
- FC(F)(F)O[C@H]1SCC[C@@H]2CCCC[C@H]21: 0.0

### C15H18O (±1.1 kJ/mol)

- C=CC[C@H]1CC[C@@H](Cc2ccccc2)C1=O: 0.1
- C=CC[C@H]1CC[C@H](Cc2ccccc2)C1=O: 0.0